A distorted molecule, computed positions (Å) and forces (eV/Å, ±0.009). Atoms in the order of the SMILES, hydrogens last

**C=CC[C@H]1CC[C@@H](COC)C1**

Energy above the relaxed shape: 1.677 eV

{"atoms": ["C", "C", "C", "C", "C", "C", "C", "C", "O", "C", "C", "H", "H", "H", "H", "H", "H", "H", "H", "H", "H", "H", "H", "H", "H", "H", "H", "H", "H"],
 "positions": [[-3.456, -2.052, 2.242], [-3.109, -1.622, 0.961], [-1.757, -1.767, 0.414], [-1.185, -0.332, -0.044], [-1.073, 0.627, 1.161], [0.074, 1.601, 0.726], [0.611, 1.002, -0.661], [2.079, 1.273, -0.805], [2.492, 0.772, -2.08], [3.913, 0.819, -2.198], [0.155, -0.431, -0.597], [-4.48, -1.886, 2.63], [-2.695, -2.338, 2.962], [-3.888, -1.308, 0.322], [-1.766, -2.475, -0.357], [-1.003, -2.189, 1.276], [-1.979, 0.002, -0.698], [-0.731, 0.024, 2.079], [-1.999, 1.098, 1.414], [-0.217, 2.643, 0.593], [0.932, 1.621, 1.385], [0.169, 1.597, -1.411], [2.351, 2.201, -0.752], [2.664, 0.69, 0.051], [4.146, 0.374, -3.231], [4.238, 1.934, -2.289], [4.481, 0.322, -1.483], [0.835, -1.013, 0.011], [0.213, -0.924, -1.614]],
 "forces": [[-0.065, 1.733, -1.937], [-0.572, -1.977, 3.828], [2.687, 1.56, 2.858], [-2.522, -2.558, 2.202], [1.866, -0.86, 0.612], [0.174, -0.442, -1.089], [0.532, 1.283, 2.275], [0.059, -7.268, 0.732], [0.859, -0.395, 0.749], [-0.837, 2.5, -4.172], [1.399, -0.18, -3.091], [0.735, -0.312, -0.379], [-0.09, -0.177, -0.235], [-0.74, 0.481, -0.705], [0.237, -0.861, -1.442], [-1.775, 0.913, -1.98], [0.293, 0.543, -0.693], [-0.534, 0.838, -1.257], [-0.457, 0.363, 0.112], [-0.271, -0.098, 0.024], [-0.035, -0.178, 0.588], [-1.022, 0.151, -1.261], [1.221, 5.696, 0.516], [-0.987, 0.966, -1.472], [-0.286, 0.525, 1.552], [-0.286, -1.733, 0.444], [0.597, -0.947, 1.657], [0.072, -0.084, 0.566], [-0.252, 0.521, 0.997]]}